Electron affinities of radicals, computed (isolated molecules, 298.15 K, machine-learned potential, ±1.9 kJ/mol)

radical	anion	electron affinity (kJ/mol)
NCNS(=O)(=O)[CH]Br	NCNS(=O)(=O)[CH-]Br	242
NC[N]S(=O)(=O)CBr	NC[N-]S(=O)(=O)CBr	346